# Bond dissociation enthalpies (computed, isolated molecules, 298.15 K, some bonds left out, ±0.02 eV)

## Cc1cnc(N)nc1

bond  radicals formed                        bond dissociation enthalpy (eV)
C-C   methyl radical, [CH3] + Nc1nc[c]cn1    4.591
C-N   Cc1cn[c]nc1 + amino radical, [NH2]     4.799
C-H   [CH2]c1cnc(N)nc1 + hydrogen atom, [H]  3.887
C-H   Cc1[c]nc(N)nc1 + hydrogen atom, [H]    4.591
N-H   Cc1cnc([NH])nc1 + hydrogen atom, [H]   4.443

## CNCOC1(N)CN1

bond  radicals formed                         bond dissociation enthalpy (eV)
C-N   methyl radical, [CH3] + [NH]COC1(N)CN1  3.645
C-N   C[NH] + [CH2]OC1(N)CN1                  3.703
C-O   CNC[O] + N[C]1CN1                       4.037
C-N   CNCO[C]1CN1 + amino radical, [NH2]      4.151
C-H   [CH2]NCOC1(N)CN1 + hydrogen atom, [H]   4.036
N-H   C[N]COC1(N)CN1 + hydrogen atom, [H]     4.133
C-H   CN[CH]OC1(N)CN1 + hydrogen atom, [H]    4.190
N-H   CNCOC1([NH])CN1 + hydrogen atom, [H]    4.218
C-H   CNCOC1(N)[CH]N1 + hydrogen atom, [H]    4.551
N-H   CNCOC1(N)C[N]1 + hydrogen atom, [H]     4.217

## Cc1cccc(-c2ccccc2)c1N(C)C

bond  radicals formed                                     bond dissociation enthalpy (eV)
C-C   methyl radical, [CH3] + CN(C)c1[c]cccc1-c1ccccc1    4.279
C-C   Cc1ccc[c]c1N(C)C + phenyl radical, [c]1ccccc1       4.904
C-N   Cc1[c]c(-c2ccccc2)ccc1 + C[N]C                      3.850
C-N   C[N]c1c(C)cccc1-c1ccccc1 + methyl radical, [CH3]    2.988
C-H   [CH2]c1cccc(-c2ccccc2)c1N(C)C + hydrogen atom, [H]  3.864
C-H   Cc1[c]ccc(-c2ccccc2)c1N(C)C + hydrogen atom, [H]    4.856
C-H   Cc1c[c]cc(-c2ccccc2)c1N(C)C + hydrogen atom, [H]    4.896
C-H   Cc1cc[c]c(-c2ccccc2)c1N(C)C + hydrogen atom, [H]    4.877
C-H   Cc1cccc(-c2[c]cccc2)c1N(C)C + hydrogen atom, [H]    4.866
C-H   Cc1cccc(-c2c[c]ccc2)c1N(C)C + hydrogen atom, [H]    4.875
C-H   Cc1cccc(-c2cc[c]cc2)c1N(C)C + hydrogen atom, [H]    4.891
C-H   [CH2]N(C)c1c(C)cccc1-c1ccccc1 + hydrogen atom, [H]  3.856